## Heats of reaction, calculated (isolated molecules, 298.15 K, from a machine-learned potential, ±0.03 eV)

reaction	type	ΔH (eV)	Gibbs energy of reaction (eV)
COC(=O)C1CCC(C(=O)OC)CC1 + methane (C) → COC(=O)C1CCC(C)CC1 + methyl formate (COC=O)	exchange of groups with methane	0.378	0.287